# Molecules heated until they break, 1.5 ps at each temperature, calculated

SMILES                                                                                      first breaks at (K)  bonds broken              pieces
C1CC1CC12CC3CC(C1)CC(CC1CC1)(C3)C2                                                          4000                 6 C–C and 2 C–H           C15H23 and C3H5
B(Oc1ccccc1)[SiH](BOc1ccccc1)[SiH](BOc1ccccc1)BOc1ccccc1                                    2500                 2 B–H, 2 B–Si and 2 Si–H  C18H19B3O3Si2 and C6H7BO
NC(F)(F)N1BN(C(=O)OC#CN[SiH3])BN(NO)B1C(=O)NC12CC3CC(CC(C3)C1)C2                            3200                 B–N, C–F, C–O and N–H     C15H25B3FN7O4Si and HF
CC(C)(C)NSC(C=O)(c1ccc(F)cc1)C1CCCCC1                                                       3200                 C–C, 2 C–H, C–N and C–S   C14H15FO, C4H8, H2NS and H
CC(C)(C=Cc1cc2ccc3c(C=CSSC45CC6CC(CC(C6)C4)C5)cc(C45CC6CC(CC(C6)C4)C5)c4ccc(c1)c2c34)C1CC1  3200                 C–H and C–S               C36H37 and C10H15S2
FC(F)(F)CC1COC(CC(F)(F)F)COC(CC(F)(F)F)CO1                                                  3200                 C–C and C–O               C9H12F6O2 and C3H3F3O
CC(C)(C)C#CSC(N=NC(C)(C)BC1CCCCC1)C(=O)OC(=O)F                                              2500                 C–F, 2 C–N and C–O        C9H18B, C8H10FOS, CO2 and N2 (nitrogen)
C=CSNc1c(OC(F)(F)F)sc(C(F)(F)C=C)c1SSBr                                                     3200                 S–S                       C10H7F5NOS3 and SBr
COOC#Cc1ccc(CO)cc1                                                                          1000                 O–O                       C9H7O2 and CH3O
O=C(O)NOC(F)(F)[Si]1(c2ccccc2)O[SiH2]O[SiH2]O1                                              3200                 C–Si and N–O              C6H9O3Si3, CH2NO2 and CF2O
CC(C)(SSOC(=O)O)C1CCCC(C(C)(C)SSOC(=O)O)C1                                                  3200                 C–H and C–S               C13H22O3S2, CHO3S2 and H
OC1CCCC(O)C1                                                                                none up to 4000      none                      C6H12O2

| SMILES | first breaks at (K) | bonds broken | pieces |
| --- | --- | --- | --- |
| COPC12CC(c3ccc(C(=O)NC#N)cc3)(C1)C2 | 4000 | 3 C–C, 3 C–H, C–N, C–O and C–P | C11H8, CH3, PH2O, CHN2, CO and H |
| FNNC1CCCC(NNF)C1 | 1000 | F–N and N–H | C6H13FN4 and HF |
| O=C(NO)c1ccc([SiH2]c2ccc(C(=O)NO)cc2)cc1 | 4000 | 2 C–C, C–N, N–H and N–O | C13H10NOSi, H2NO, H2O (water) and CO (carbon monoxide) |
| O=C(CN=N[SiH](N=NCC(=O)N[N+](=O)[O-])[Si](N=NCC(=O)N[N+](=O)[O-])(N=NCC(=O)N[N+](=O)[O-])N=NCC(=O)N[N+](=O)[O-])N[N+](=O)[O-] | 2500 | C–H, 3 C–N, 2 N–N, 3 N–Si and Si–Si | C2H4N4O3Si, C2H2N4O3, C2H3N2O3, 2 C2H3NO, SiHN2 and 4 other small pieces |
| O=C(C(F)(F)C#CC1CC1)C12CC3CC(C1)CC([N+](=O)[O-])(C3)C2 | 4000 | 7 C–C, 2 C–H and C–N | C14H15F2, C2H4 (ethylene), NO2 and CO |
| CC(C)(O)CPc1sc(PCC(C)(C)O)c(PCC(C)(C)O)c1PCC(C)(C)O | 4000 | 4 C–C, 2 C–H, C–O, 3 C–P, O–H and 3 P–H | C8H10P4S, 3 C3H6O, 3 CH3, HO and H2 (hydrogen) |
| CC(C)(C#Cc1ccccc1)NC12CC(C(C)(C)S)(C1)C2 | 3200 | 3 C–C | C18H22NS and CH3 |
| BC(C)(C)C12CC([SiH](C)C(=O)O)(C1)C2 | 3200 | 2 C–C | C7H11O2Si and C3H8B |
| N#CP1(C#N)=N[PH2]=N[PH2]=N1 | none up to 4000 | none | C2H4N5P3 |
| PNNNSSC1CC12CC2C12CC(Br)(C1)C2 | 3200 | Br–C, 3 C–C, N–N and N–S | C10H12S2, PH3N, H2N2 and Br |
| O=COC(=O)OOC=CC1CC12CC2C=COOC(=O)OC=O | 1000 | 2 O–O | C11H11O6 and C2HO4 |
| NNC(=O)NNc1ccc([Si](P)(NNOC23CC4CC(CC(C4)C2)C3)[Si](O)([N+](=O)[O-])C23CC(OC(=O)O)(C2)C3)cc1 | 2500 | N–O and N–Si | C23H36N6O7PSi2 and NO |